# Reaction energies, computed (gas phase, 298.15 K, from a machine-learned potential, ±2 kJ/mol)

| reaction | type | heat of reaction (kJ/mol) |
| --- | --- | --- |
| O=CC=CC(=O)O + CO ⇌ COC(O)C=CC(=O)O | addition of methanol to the carbonyl group | -44 |
| O=CC=CC(=O)O + Br ⇌ O=CCC(Br)C(=O)O | addition of hydrogen bromide to the C=C bond | -54 |